**Conformers, computed (gas phase, atoms numbered as in the SMILES, hydrogens last, ±0.1 kcal/mol)**

CP(C)[C@H]1C[C@H](CN)CC[C@H]1NO:

conformer	shape	energy above the lowest (kcal/mol)
1	C1-P2-C4-C5 53°; C5-C6-C7-N8 67°; C6-C7-N8-H26 72°; C10-C11-N12-O13 -72°; C11-N12-O13-H34 124°; P2 on C4 axial; C7 on C6 equatorial; N12 on C11 equatorial	0.00
2	C1-P2-C4-C5 72°; C5-C6-C7-N8 61°; C6-C7-N8-H26 -177°; C10-C11-N12-O13 66°; C11-N12-O13-H34 110°; P2 on C4 equatorial; C7 on C6 axial; N12 on C11 axial	2.20
3	C1-P2-C4-C5 171°; C5-C6-C7-N8 -57°; C6-C7-N8-H26 -169°; C10-C11-N12-O13 59°; C11-N12-O13-H34 107°	3.24
4	C1-P2-C4-C5 158°; C5-C6-C7-N8 67°; C6-C7-N8-H26 175°; C10-C11-N12-O13 -162°; C11-N12-O13-H34 -120°; P2 on C4 axial; C7 on C6 equatorial; N12 on C11 equatorial	3.40
5	C1-P2-C4-C5 166°; C5-C6-C7-N8 -180°; C6-C7-N8-H26 -57°; C10-C11-N12-O13 -155°; C11-N12-O13-H34 -110°	3.61

CP(C)[C@H]1C[C@H](CN)CC[C@@H]1NO:

conformer	shape	energy above the lowest (kcal/mol)
1	C1-P2-C4-C5 -95°; C5-C6-C7-N8 174°; C6-C7-N8-H26 -66°; C10-C11-N12-O13 54°; C11-N12-O13-H34 125°; P2 on C4 equatorial; C7 on C6 axial; N12 on C11 equatorial	0.00
2	C1-P2-C4-C5 -40°; C5-C6-C7-N8 -180°; C6-C7-N8-H26 -57°; C10-C11-N12-O13 77°; C11-N12-O13-H34 -128°	0.48
3	C1-P2-C4-C5 161°; C5-C6-C7-N8 61°; C6-C7-N8-H26 -176°; C10-C11-N12-O13 -75°; C11-N12-O13-H34 123°; P2 on C4 equatorial; C7 on C6 axial; N12 on C11 equatorial	0.70
4	C1-P2-C4-C5 65°; C5-C6-C7-N8 55°; C6-C7-N8-H26 67°; C10-C11-N12-O13 73°; C11-N12-O13-H34 -124°	1.36
5	C1-P2-C4-C5 163°; C5-C6-C7-N8 169°; C6-C7-N8-H26 60°; C10-C11-N12-O13 180°; C11-N12-O13-H34 -124°	1.53

CP(C)[C@H]1C[C@@H](CN)CC[C@H]1NO:

conformer	shape	energy above the lowest (kcal/mol)
1	C1-P2-C4-C5 65°; C5-C6-C7-N8 -173°; C6-C7-N8-H26 -173°; C10-C11-N12-O13 -76°; C11-N12-O13-H34 125°; P2 on C4 equatorial; C7 on C6 equatorial; N12 on C11 axial	0.00
2	C1-P2-C4-C5 171°; C5-C6-C7-N8 63°; C6-C7-N8-H26 -59°; C10-C11-N12-O13 -154°; C11-N12-O13-H34 -108°; P2 on C4 equatorial; C7 on C6 equatorial; N12 on C11 axial	0.03
3	C1-P2-C4-C5 -179°; C5-C6-C7-N8 -63°; C6-C7-N8-H26 -69°; C10-C11-N12-O13 -51°; C11-N12-O13-H34 -126°; P2 on C4 equatorial; C7 on C6 equatorial; N12 on C11 axial	1.02
4	C1-P2-C4-C5 -179°; C5-C6-C7-N8 63°; C6-C7-N8-H26 -60°; C10-C11-N12-O13 -51°; C11-N12-O13-H34 -126°; P2 on C4 equatorial; C7 on C6 equatorial; N12 on C11 axial	1.71
5	C1-P2-C4-C5 -29°; C5-C6-C7-N8 61°; C6-C7-N8-H26 -171°; C10-C11-N12-O13 -69°; C11-N12-O13-H34 128°; P2 on C4 equatorial; C7 on C6 equatorial; N12 on C11 axial	1.80

CP(C)[C@H]1C[C@](Cl)(OC(F)(F)F)CO1:

conformer	shape	energy above the lowest (kcal/mol)
1	C1-P2-C4-C5 -174°; C5-C6-O8-C9 -154°; C6-O8-C9-F10 -42°	0.00
2	C1-P2-C4-C5 70°; C5-C6-O8-C9 44°; C6-O8-C9-F10 162°	0.43
3	C1-P2-C4-C5 -172°; C5-C6-O8-C9 71°; C6-O8-C9-F10 88°	0.46
4	C1-P2-C4-C5 -173°; C5-C6-O8-C9 173°; C6-O8-C9-F10 36°	0.77
5	C1-P2-C4-C5 -72°; C5-C6-O8-C9 42°; C6-O8-C9-F10 32°	0.79